Computed conformers (gas phase, atoms numbered as in the SMILES, hydrogens last, from a machine-learned potential, ±0.4 kJ/mol)

CO/C=C\C=C/c1ccco1

conformer	shape	ΔE (kJ/mol)
1	C1-O2-C3-C4 -173°; C3-C4-C5-C6 180°; C5-C6-C7-C8 -179°	0.0
2	C1-O2-C3-C4 166°; C3-C4-C5-C6 173°; C5-C6-C7-C8 -21°	3.8
3	C1-O2-C3-C4 -1°; C3-C4-C5-C6 177°; C5-C6-C7-C8 180°	13.9
4	C1-O2-C3-C4 4°; C3-C4-C5-C6 -168°; C5-C6-C7-C8 21°	15.4

CO/C=C\C=C\c1ccco1

conformer	shape	ΔE (kJ/mol)
1	C1-O2-C3-C4 -168°; C3-C4-C5-C6 179°; C5-C6-C7-C8 178°	0.0
2	C1-O2-C3-C4 -170°; C3-C4-C5-C6 180°; C5-C6-C7-C8 -3°	4.1
3	C1-O2-C3-C4 -179°; C3-C4-C5-C6 -1°; C5-C6-C7-C8 -180°	6.4
4	C1-O2-C3-C4 0°; C3-C4-C5-C6 -180°; C5-C6-C7-C8 180°	9.8
5	C1-O2-C3-C4 0°; C3-C4-C5-C6 -180°; C5-C6-C7-C8 0°	16.1

O=C(CF)C(=O)B(O)O

conformer	shape	ΔE (kJ/mol)
1	O1-C2-C3-F4 -1°; O1-C2-C5-O6 180°; C2-C5-B7-O8 0°; C5-B7-O8-H12 0°; C5-B7-O9-H13 0°; hydrogen bond O8-H···O1 2.04 Å	0.0
2	O1-C2-C3-F4 0°; O1-C2-C5-O6 179°; C2-C5-B7-O8 1°; C5-B7-O8-H12 0°; C5-B7-O9-H13 -180°; hydrogen bond O8-H···O1 1.95 Å	4.0
3	O1-C2-C3-F4 -138°; O1-C2-C5-O6 -142°; C2-C5-B7-O8 52°; C5-B7-O8-H12 179°; C5-B7-O9-H13 -178°	35.2

13
O=C(CF)C(=O)B(O)O conformer 1, 0.0 kJ/mol
O 1.482 0.218 -1.007
C 0.470 0.656 -0.508
C 0.011 2.083 -0.677
F 0.896 2.779 -1.449
C -0.421 -0.244 0.348
O -1.429 0.245 0.834
B -0.045 -1.801 0.606
O 1.056 -2.371 0.090
O -0.899 -2.509 1.371
H -0.077 2.554 0.302
H -0.974 2.093 -1.145
H 1.564 -1.739 -0.431
H -1.634 -1.963 1.665

13
O=C(CF)C(=O)B(O)O conformer 2, 4.0 kJ/mol
O -1.163 -0.902 0.924
C -0.105 -0.312 0.913
C 0.774 -0.179 2.133
F 0.200 -0.811 3.200
C 0.422 0.354 -0.365
O 1.482 0.945 -0.281
B -0.440 0.244 -1.732
O -1.622 -0.404 -1.766
O 0.094 0.834 -2.819
H 0.919 0.877 2.362
H 1.751 -0.617 1.926
H -1.848 -0.765 -0.898
H -0.463 0.736 -3.595

13
O=C(CF)C(=O)B(O)O conformer 3, 35.2 kJ/mol
O -0.830 0.199 1.644
C -0.588 -0.576 0.748
C -0.754 -2.072 0.892
F 0.319 -2.708 0.303
C -0.229 -0.018 -0.629
O -0.643 -0.603 -1.611
B 0.581 1.369 -0.692
O 1.707 1.422 0.059
O 0.090 2.327 -1.509
H -1.667 -2.390 0.388
H -0.790 -2.328 1.948
H 2.208 2.238 0.017
H 0.598 3.139 -1.557